Geometry, computed (isolated molecules, Å, at the energy minimum):

23
C7H13O2P
P 1.407 -0.179 2.144
H 0.282 1.497 3.498
C -0.407 0.089 -2.910
H 0.314 -0.070 4.304
C 0.504 -0.034 -0.625
H 1.579 0.611 -2.350
H -2.171 0.590 -1.826
H -0.256 -1.879 1.546
C 0.709 0.636 0.659
H 0.893 1.707 0.617
C -1.818 0.603 -2.858
H 1.405 -2.431 1.203
H 0.819 -2.397 2.861
H -0.857 0.226 2.999
O -0.617 0.278 0.209
H 0.715 -1.097 -0.690
O -0.062 -0.805 -3.651
H -2.460 0.003 -3.494
C 0.157 0.425 3.347
C 0.577 0.708 -1.934
H 0.347 1.759 -1.758
H -1.836 1.642 -3.189
C 0.775 -1.883 1.901

Structure: CC(=O)C[C@@H]1O[C@H]1P(C)C